Conformers of C[C@@](CF)(CNC(=O)CC#N)c1ccncn1, calculated (gas phase, atoms numbered as in the SMILES, hydrogens last, ±0.4 kJ/mol):

conformer  shape                                                                                                                    relative energy (kJ/mol)
1          C1-C2-C3-F4 -56°; C1-C2-C5-N6 -177°; C2-C5-N6-C7 99°; C5-N6-C7-O8 0°; N6-C7-C9-C10 6°; hydrogen bond N6-H···N17 2.26 Å   0.0
2          C1-C2-C3-F4 -57°; C1-C2-C5-N6 -176°; C2-C5-N6-C7 100°; C5-N6-C7-O8 0°; N6-C7-C9-C10 6°; hydrogen bond N6-H···N17 2.24 Å  0.0
3          C1-C2-C3-F4 -167°; C1-C2-C5-N6 -176°; C2-C5-N6-C7 93°; C5-N6-C7-O8 8°; N6-C7-C9-C10 4°                                   3.0
4          C1-C2-C3-F4 55°; C1-C2-C5-N6 180°; C2-C5-N6-C7 121°; C5-N6-C7-O8 -2°; N6-C7-C9-C10 2°; hydrogen bond N6-H···N17 2.15 Å   6.8